# Acidities of CC(=O)Nc1cccc(CC[N+](=O)[O-])c1, computed (isolated molecules, 298.15 K, from a machine-learned potential, ±3 kJ/mol)

ion formed	atom	deprotonation enthalpy (kJ/mol)
CC(=O)[N-]c1cccc(CC[N+](=O)[O-])c1	N	1432
CC(=O)Nc1cccc(C[CH-][N+](=O)[O-])c1	C	1454
[CH2-]C(=O)Nc1cccc(CC[N+](=O)[O-])c1	C	1514